Bonds broken and formed, calculated (isolated molecules, 298.15 K, bond dissociation enthalpies in kJ/mol, from a machine-learned potential, ±2 kJ/mol)

COCCC(C)C=O + F → O=CF + CCCCOC
Broken: C-C in COCCC(C)C=O 346, F-H in F 570
Formed: C-F in O=CF 504, C-H in CCCCOC 414
ΔH = 916 - 918 = -2 kJ/mol

CP(C)CC(C=O)C=O + ClCl → CP(C)C(Cl)C(C=O)C=O + Cl
Broken: C-H in CP(C)CC(C=O)C=O 395, Cl-Cl in ClCl 242
Formed: C-Cl in CP(C)C(Cl)C(C=O)C=O 324, H-Cl in Cl 431
ΔH = 637 - 755 = -118 kJ/mol

N#CC(C=O)CF + O → N#CC(O)(C=O)CF + [H][H]
Broken: C-H in N#CC(C=O)CF 360, O-H in O 496
Formed: C-O in N#CC(O)(C=O)CF 339, H-H in [H][H] 435
ΔH = 856 - 774 = 82 kJ/mol

NCC(Cl)C=O + O → NCO + O=CCCl
Broken: C-C in NCC(Cl)C=O 308, O-H in O 496
Formed: C-O in NCO 387, C-H in O=CCCl 370
ΔH = 804 - 757 = 47 kJ/mol

O=CC(Cl)CO + F → OCC(F)Cl + C=O
Broken: C-C in O=CC(Cl)CO 339, F-H in F 570
Formed: C-F in OCC(F)Cl 471, C-H in C=O 368
ΔH = 909 - 839 = 70 kJ/mol

O=CCC(C=O)CCl + OO → O=CC(CCl)CC(=O)O + O
Broken: C-H in O=CCC(C=O)CCl 378, O-O in OO 210
Formed: C-O in O=CC(CCl)CC(=O)O 461, H-O in O 496
ΔH = 588 - 957 = -369 kJ/mol